Calculated positions (Å), a relaxed molecule. Atoms in the order of the SMILES, hydrogens last

C#CC[C@@H](C=C)O/C=C\OC(C)=O:

Double bonds: C5=C6, C8=C9, C11=O13
Triple bond: C1#C2

Angles: C1–C2–C3 179°, C2–C3–C4 112°, C3–C4–C5 112°, C3–C4–O7 104°, C5–C4–O7 111°, C4–C5–C6 123°, C4–O7–C8 114°, O7–C8–C9 122°, C8–C9–O10 120°, C9–O10–C11 117°, O10–C11–C12 110°, O10–C11–O13 124°, C12–C11–O13 126°

C4 [C@@H]: H17, C5, O7 clockwise seen from C3
C8=C9 Z: O7 and O10 on the same side

25
C#CC[C@@H](C=C)O/C=C\OC(C)=O
C -1.722 -3.928 -2.352
C -0.998 -3.072 -1.910
C -0.148 -2.020 -1.365
C -0.878 -1.171 -0.328
C -1.236 -1.948 0.898
C -2.487 -2.131 1.312
O 0.041 -0.117 -0.021
C -0.475 0.871 0.755
C 0.167 2.017 0.965
O 1.397 2.232 0.377
C 1.969 3.445 0.592
C 3.304 3.511 -0.083
O 1.463 4.316 1.244
H -2.352 -4.689 -2.739
H 0.195 -1.362 -2.163
H 0.737 -2.455 -0.899
H -1.781 -0.745 -0.776
H -0.402 -2.373 1.445
H -2.710 -2.717 2.192
H -3.323 -1.710 0.768
H -1.431 0.695 1.228
H -0.222 2.804 1.587
H 3.217 3.179 -1.115
H 3.993 2.839 0.424
H 3.680 4.527 -0.038